Conformers (computed, gas phase, atoms numbered as in the SMILES, hydrogens last, ±0.1 kcal/mol)

**F[C@@H](Cl)[C@@H]1CO1**

conformer: shape; ΔE (kcal/mol)
- 1: F1-C2-C4-C5 149°; 0.00
- 2: F1-C2-C4-C5 -98°; 1.41
- 3: F1-C2-C4-C5 21°; 1.44

10
F[C@@H](Cl)[C@@H]1CO1 conformer 1, 0.00 kcal/mol
F -1.402 1.797 0.188
C -1.006 0.574 -0.258
Cl -1.232 0.511 -2.016
C 0.434 0.351 0.069
C 0.908 -1.003 0.325
O 0.671 -0.088 1.401
H -1.645 -0.183 0.190
H 1.113 1.106 -0.307
H 0.211 -1.829 0.266
H 1.947 -1.237 0.141

10
F[C@@H](Cl)[C@@H]1CO1 conformer 2, 1.41 kcal/mol
F -1.588 1.199 0.797
C -0.240 0.996 0.690
Cl 0.349 0.225 2.162
C 0.005 0.183 -0.552
C 0.205 -1.260 -0.545
O 1.304 -0.352 -0.716
H 0.245 1.967 0.633
H -0.420 0.653 -1.433
H 0.200 -1.792 0.395
H -0.059 -1.820 -1.431

10
F[C@@H](Cl)[C@@H]1CO1 conformer 3, 1.44 kcal/mol
F 1.171 -0.332 -1.369
C 0.054 -0.873 -0.817
Cl 0.395 -2.555 -0.368
C -0.378 -0.097 0.391
C 0.048 1.288 0.583
O 0.632 0.214 1.328
H -0.727 -0.902 -1.573
H -1.318 -0.436 0.813
H 0.706 1.741 -0.144
H -0.583 1.952 1.158

**CC(=O)Nc1onnc1O**

conformer: shape | ΔE (kcal/mol)
- 1: C1-C2-N4-C5 -180°; C2-N4-C5-O6 179°; N8-C9-O10-H15 -179°; hydrogen bond O10-H···O3 1.78 Å | 0.00
- 2: C1-C2-N4-C5 2°; C2-N4-C5-O6 119°; N8-C9-O10-H15 5° | 5.40
- 3: C1-C2-N4-C5 0°; C2-N4-C5-O6 0°; N8-C9-O10-H15 2° | 5.89
- 4: C1-C2-N4-C5 -179°; C2-N4-C5-O6 -1°; N8-C9-O10-H15 -1° | 7.76

15
CC(=O)Nc1onnc1O conformer 1, 0.00 kcal/mol
C 0.194 -2.582 -0.003
C -0.162 -1.150 0.276
O -0.965 -0.840 1.142
N 0.467 -0.224 -0.500
C 0.282 1.148 -0.404
O 1.013 1.873 -1.257
N 0.676 3.240 -0.995
N -0.174 3.255 -0.070
C -0.475 1.991 0.355
O -1.361 1.809 1.333
H -0.717 -3.117 -0.260
H 0.918 -2.696 -0.805
H 0.592 -3.020 0.910
H 1.124 -0.530 -1.196
H -1.412 0.845 1.476

15
CC(=O)Nc1onnc1O conformer 2, 5.40 kcal/mol
C 0.233 -1.695 0.776
C 0.347 -1.631 -0.720
O 0.447 -2.598 -1.437
N 0.330 -0.360 -1.285
C 0.254 0.829 -0.600
O 1.265 1.716 -0.715
N 0.934 2.823 0.071
N -0.179 2.594 0.635
C -0.653 1.380 0.246
O -1.818 0.872 0.675
H 0.998 -1.080 1.248
H -0.740 -1.324 1.096
H 0.350 -2.729 1.077
H 0.482 -0.338 -2.282
H -2.250 1.540 1.216

15
CC(=O)Nc1onnc1O conformer 3, 5.89 kcal/mol
C -1.092 2.037 -0.432
C -1.366 0.701 -1.056
O -2.220 0.512 -1.891
N -0.591 -0.384 -0.650
C 0.428 -0.472 0.260
O 0.861 0.573 0.955
N 1.929 0.084 1.798
N 2.055 -1.151 1.560
C 1.166 -1.558 0.628
O 1.050 -2.817 0.160
H -0.068 2.350 -0.626
H -1.788 2.748 -0.862
H -1.218 1.994 0.647
H -0.832 -1.248 -1.114
H 1.686 -3.369 0.623

15
CC(=O)Nc1onnc1O conformer 4, 7.76 kcal/mol
C -1.034 -2.355 -1.002
C -1.177 -1.082 -0.208
O -2.187 -0.770 0.372
N -0.029 -0.303 -0.184
C 0.142 0.893 0.473
O -0.821 1.475 1.178
N -0.263 2.687 1.689
N 0.937 2.762 1.286
C 1.246 1.686 0.531
O 2.445 1.461 -0.048
H -0.951 -3.188 -0.305
H -1.937 -2.495 -1.588
H -0.167 -2.358 -1.659
H 0.777 -0.617 -0.697
H 3.019 2.203 0.162